Bond dissociation enthalpies (computed, gas phase, 298.15 K, some bonds left out, ±0.5 kcal/mol)

O=C(O)C1CCCCN1

bond	radicals formed	bond dissociation enthalpy (kcal/mol)
C-C	O=[C]O + [CH]1CCCCN1	85.1
C-H	O=C(O)C1CCC[CH]N1 + hydrogen atom ([H])	92.3
N-H	O=C(O)C1CCCC[N]1 + hydrogen atom ([H])	94.0
C-H	O=C(O)C1C[CH]CCN1 + hydrogen atom ([H])	99.6
C-H	O=C(O)C1CC[CH]CN1 + hydrogen atom ([H])	100.0
C-H	O=C(O)C1[CH]CCCN1 + hydrogen atom ([H])	100.2
C-O	O=[C]C1CCCCN1 + hydroxyl radical ([OH])	108.1

NC1CC(=O)NC1=O

bond	radicals formed	bond dissociation enthalpy (kcal/mol)
C-H	N[C]1CC(=O)NC1=O + hydrogen atom ([H])	79.5
C-N	amino radical ([NH2]) + O=C1[CH]CC(=O)N1	80.5
C-H	NC1[CH]C(=O)NC1=O + hydrogen atom ([H])	96.0
N-H	[NH]C1CC(=O)NC1=O + hydrogen atom ([H])	100.4

NN1CCN(O)CC1

bond	radicals formed	bond dissociation enthalpy (kcal/mol)
N-O	NN1CC[N]CC1 + hydroxyl radical ([OH])	63.4
N-N	amino radical ([NH2]) + ON1CC[N]CC1	63.8
O-H	NN1CCN([O])CC1 + hydrogen atom ([H])	75.3
N-H	[NH]N1CCN(O)CC1 + hydrogen atom ([H])	82.4
C-H	NN1[CH]CN(O)CC1 + hydrogen atom ([H])	93.7
C-H	NN1C[CH]N(O)CC1 + hydrogen atom ([H])	96.1

NC(=O)CSSCC=O

bond	radicals formed	bond dissociation enthalpy (kcal/mol)
C-S	NC(=O)CS[S] + [CH2]C=O	54.0
C-S	[CH2]C(N)=O + O=CCS[S]	59.1
S-S	NC(=O)C[S] + O=CC[S]	67.5
C-C	[CH2]SSCC(N)=O + formyl radical ([CH]=O)	79.2
C-C	N[C]=O + [CH2]SSCC=O	83.8
C-H	NC(=O)CSS[CH]C=O + hydrogen atom ([H])	88.3
C-H	NC(=O)CSSC[C]=O + hydrogen atom ([H])	91.2
C-H	NC(=O)[CH]SSCC=O + hydrogen atom ([H])	92.2
C-N	amino radical ([NH2]) + O=[C]CSSCC=O	101.7
N-H	[NH]C(=O)CSSCC=O + hydrogen atom ([H])	113.0

CCN1CCN(S)CC1

bond	radicals formed	bond dissociation enthalpy (kcal/mol)
N-S	CCN1CC[N]CC1 + sulfanyl radical ([SH])	63.4
S-H	CCN1CCN([S])CC1 + hydrogen atom ([H])	70.7
C-N	ethyl radical ([CH2]C) + SN1CC[N]CC1	81.1
C-C	methyl radical ([CH3]) + [CH2]N1CCN(S)CC1	82.0
C-H	C[CH]N1CCN(S)CC1 + hydrogen atom ([H])	92.5
C-H	CCN1[CH]CN(S)CC1 + hydrogen atom ([H])	93.1
C-H	CCN1C[CH]N(S)CC1 + hydrogen atom ([H])	94.8
C-H	[CH2]CN1CCN(S)CC1 + hydrogen atom ([H])	101.1

CC(C)(C)C=CC=CN

bond	radicals formed	bond dissociation enthalpy (kcal/mol)
C-C	methyl radical ([CH3]) + C[C](C)C=CC=CN	66.7
N-H	CC(C)(C)C=CC=C[NH] + hydrogen atom ([H])	80.8
C-H	CC(C)(C)C=[C]C=CN + hydrogen atom ([H])	97.9
C-C	tert-butyl radical (C[C](C)C) + [CH]=CC=CN	98.3
C-H	[CH2]C(C)(C)C=CC=CN + hydrogen atom ([H])	102.1
C-N	[CH]=CC=CC(C)(C)C + amino radical ([NH2])	102.7
C-H	CC(C)(C)C=C[C]=CN + hydrogen atom ([H])	105.5
C-H	CC(C)(C)[C]=CC=CN + hydrogen atom ([H])	107.2
C-H	CC(C)(C)C=CC=[C]N + hydrogen atom ([H])	107.2
C-C	[CH]=CC(C)(C)C + [CH]=CN	117.3

C=Cc1ccc(C)nn1

bond	radicals formed	bond dissociation enthalpy (kcal/mol)
C-H	[CH2]c1ccc(C=C)nn1 + hydrogen atom ([H])	90.6
C-C	C=Cc1cc[c]nn1 + methyl radical ([CH3])	102.0
C-H	C=[C]c1ccc(C)nn1 + hydrogen atom ([H])	106.5
C-H	C=Cc1[c]cc(C)nn1 + hydrogen atom ([H])	110.0
C-H	C=Cc1c[c]c(C)nn1 + hydrogen atom ([H])	110.6
C-H	[CH]=Cc1ccc(C)nn1 + hydrogen atom ([H])	110.7
C-C	vinyl radical ([CH]=C) + Cc1cc[c]nn1	113.5

Cc1csc(CN)n1

bond	radicals formed	bond dissociation enthalpy (kcal/mol)
C-N	[CH2]c1nc(C)cs1 + amino radical ([NH2])	72.2
C-H	Cc1csc([CH]N)n1 + hydrogen atom ([H])	76.6
C-H	[CH2]c1csc(CN)n1 + hydrogen atom ([H])	90.1
C-C	Cc1cs[c]n1 + [CH2]N	96.1
N-H	Cc1csc(C[NH])n1 + hydrogen atom ([H])	99.8
C-C	methyl radical ([CH3]) + NCc1n[c]cs1	106.6
C-H	Cc1[c]sc(CN)n1 + hydrogen atom ([H])	117.9